**Bonds broken and formed, computed (gas phase, 298.15 K, bond dissociation enthalpies in kcal/mol, ±0.6 kcal/mol)**

COc1cccc(OCC#N)c1 + ClCl (chlorine) -> COc1cccc(OC(Cl)C#N)c1 + Cl (hydrogen chloride)
Broken: C-H in COc1cccc(OCC#N)c1 88.5, Cl-Cl in ClCl (chlorine) 57.8
Formed: C-Cl in COc1cccc(OC(Cl)C#N)c1 68.8, H-Cl in Cl (hydrogen chloride) 103.0
ΔH = 146.3 - 171.8 = -25.5 kcal/mol

CSC1CCN(C(C)C)C(=O)C1 + [H][H] (hydrogen) -> C (methane) + CC(C)N1CCC(S)CC1=O
Broken: C-S in CSC1CCN(C(C)C)C(=O)C1 74.2, H-H in [H][H] (hydrogen) 104.1
Formed: C-H in C (methane) 104.7, S-H in CC(C)N1CCC(S)CC1=O 87.8
ΔH = 178.3 - 192.5 = -14.2 kcal/mol

CC(C=O)c1ccc(C(F)(F)F)cc1 + OO (hydrogen peroxide) -> O (water) + O=CC(CO)c1ccc(C(F)(F)F)cc1
Broken: H-C in CC(C=O)c1ccc(C(F)(F)F)cc1 102.2, O-O in OO (hydrogen peroxide) 50.1
Formed: H-O in O (water) 118.6, C-O in O=CC(CO)c1ccc(C(F)(F)F)cc1 96.2
ΔH = 152.3 - 214.8 = -62.5 kcal/mol

CSc1ccc(CO)cn1 + ClCl (chlorine) -> OCCl + CSc1ccc(Cl)cn1
Broken: C-C in CSc1ccc(CO)cn1 100.6, Cl-Cl in ClCl (chlorine) 57.8
Formed: C-Cl in OCCl 83.2, C-Cl in CSc1ccc(Cl)cn1 97.1
ΔH = 158.4 - 180.3 = -21.9 kcal/mol